## Vibrations, computed (isolated molecules, harmonic)

### CC(C)(C)C[Si](C)(C)COC(=O)c1nncs1, C11H20N2O2SSi

Harmonic vibrations (cm^-1): 16, 24, 42, 54, 58, 91, 119, 130, 145, 146, 155, 168, 192, 198, 211, 233, 247, 250, 285, 288, 302, 325, 334, 375, 392, 400, 465, 475, 501, 623, 628, 665, 672, 681, 695, 701, 753, 771, 778, 784, 788, 826, 840, 857, 876, 880, 921, 941, 951, 960, 967, 971, 1034, 1048, 1054, 1140, 1146, 1195, 1247, 1253, 1279, 1291, 1292, 1296, 1302, 1313, 1362, 1399, 1404, 1419, 1426, 1443, 1460, 1462, 1468, 1471, 1475, 1487, 1490, 1493, 1495, 1513, 1515, 1524, 1776, 2979, 3018, 3023, 3025, 3026, 3029, 3030, 3040, 3091, 3093, 3094, 3098, 3100, 3106, 3108, 3112, 3113, 3127, 3130, 3244
Zero-point energy: 188.3 kcal/mol
Entropy at 298.15 K (vibrations below 60 cm^-1 counted as 60): 623.0 J/(mol K)
Rotational constants (GHz): 0.590, 0.217, 0.187

### CC(C)(C)C[Si](C)(C)OB(O)c1nnns1, C8H18BN3O2SSi

Harmonic vibrations (cm^-1): 16, 26, 39, 48, 72, 92, 101, 132, 150, 160, 164, 184, 200, 213, 220, 240, 286, 291, 299, 306, 332, 340, 365, 392, 400, 471, 518, 600, 616, 645, 655, 662, 686, 693, 701, 714, 734, 770, 775, 779, 833, 864, 874, 934, 944, 950, 958, 966, 1022, 1036, 1047, 1074, 1121, 1140, 1198, 1253, 1277, 1292, 1295, 1303, 1311, 1323, 1399, 1401, 1424, 1436, 1445, 1458, 1463, 1466, 1473, 1486, 1489, 1493, 1494, 1512, 1515, 1524, 2986, 3019, 3022, 3029, 3030, 3031, 3036, 3095, 3095, 3100, 3101, 3102, 3110, 3112, 3124, 3126, 3126, 3812
Zero-point energy: 169.6 kcal/mol
Entropy at 298.15 K (vibrations below 60 cm^-1 counted as 60): 605.2 J/(mol K)
Rotational constants (GHz): 0.624, 0.267, 0.207

### CC(C)(C)C[Si](C)(C)c1cc(B(O)O)cc(B(O)O)c1, C13H24B2O4Si

Harmonic vibrations (cm^-1): 12, 31, 36, 44, 46, 73, 92, 97, 125, 137, 162, 164, 168, 182, 194, 204, 226, 238, 242, 266, 286, 294, 299, 316, 334, 349, 368, 391, 401, 402, 410, 415, 436, 456, 480, 491, 545, 547, 555, 567, 637, 660, 684, 693, 706, 725, 734, 766, 776, 800, 802, 837, 858, 870, 923, 941, 948, 951, 953, 956, 964, 972, 975, 1010, 1015, 1023, 1032, 1046, 1138, 1150, 1158, 1178, 1192, 1273, 1279, 1285, 1289, 1297, 1311, 1346, 1359, 1373, 1386, 1398, 1403, 1421, 1425, 1438, 1444, 1460, 1460, 1463, 1468, 1475, 1485, 1487, 1492, 1512, 1512, 1520, 1621, 1635, 2983, 3017, 3020, 3023, 3025, 3027, 3028, 3091, 3093, 3097, 3098, 3101, 3105, 3106, 3111, 3113, 3122, 3147, 3165, 3185, 3879, 3879, 3882, 3883
Zero-point energy: 228.2 kcal/mol
Entropy at 298.15 K (vibrations below 60 cm^-1 counted as 60): 682.5 J/(mol K)
Rotational constants (GHz): 0.337, 0.199, 0.158

### CC(C)(C)C[Si](C)(C)c1cc[nH]c1, C11H21NSi

Harmonic vibrations (cm^-1): 33, 45, 61, 96, 114, 146, 150, 168, 187, 200, 204, 236, 254, 288, 300, 304, 332, 338, 378, 400, 434, 472, 503, 637, 644, 656, 681, 691, 718, 721, 765, 776, 795, 815, 844, 856, 866, 907, 940, 942, 949, 956, 966, 1034, 1046, 1079, 1094, 1139, 1155, 1192, 1222, 1259, 1279, 1285, 1290, 1297, 1311, 1380, 1397, 1401, 1423, 1444, 1460, 1463, 1464, 1468, 1473, 1486, 1490, 1492, 1510, 1513, 1514, 1521, 1564, 2978, 3016, 3020, 3024, 3024, 3026, 3028, 3090, 3092, 3097, 3098, 3103, 3104, 3107, 3113, 3120, 3120, 3236, 3252, 3271, 3686
Zero-point energy: 186.6 kcal/mol
Entropy at 298.15 K (vibrations below 60 cm^-1 counted as 60): 534.7 J/(mol K)
Rotational constants (GHz): 0.885, 0.517, 0.425

### CC(C)(C)C[Si](C)(C)c1ccc2scnc2c1, C14H21NSSi

Harmonic vibrations (cm^-1): 22, 28, 38, 89, 105, 129, 149, 163, 178, 193, 204, 210, 237, 239, 252, 280, 294, 298, 319, 335, 349, 391, 401, 413, 422, 470, 509, 544, 568, 626, 640, 685, 691, 694, 726, 742, 750, 766, 776, 805, 817, 834, 845, 858, 859, 920, 923, 941, 949, 957, 965, 970, 1032, 1047, 1074, 1114, 1140, 1185, 1193, 1216, 1279, 1282, 1288, 1292, 1298, 1301, 1312, 1340, 1399, 1404, 1425, 1428, 1443, 1460, 1463, 1468, 1472, 1476, 1486, 1487, 1492, 1512, 1512, 1512, 1520, 1572, 1634, 2982, 3018, 3022, 3025, 3026, 3027, 3029, 3094, 3095, 3098, 3100, 3101, 3107, 3107, 3114, 3116, 3122, 3158, 3187, 3199, 3220
Zero-point energy: 198.8 kcal/mol
Entropy at 298.15 K (vibrations below 60 cm^-1 counted as 60): 582.1 J/(mol K)
Rotational constants (GHz): 0.689, 0.205, 0.193

### CC(C)(C)C[Si](C)(C)c1ncccn1, C11H20N2Si

Harmonic vibrations (cm^-1): 30, 35, 49, 104, 120, 130, 156, 174, 190, 190, 205, 225, 243, 279, 288, 307, 321, 334, 378, 386, 398, 411, 448, 483, 635, 639, 690, 699, 724, 741, 758, 776, 802, 812, 818, 858, 865, 942, 949, 958, 965, 1002, 1003, 1008, 1033, 1047, 1088, 1104, 1141, 1176, 1194, 1238, 1257, 1280, 1285, 1292, 1298, 1313, 1399, 1403, 1424, 1432, 1445, 1455, 1457, 1461, 1465, 1473, 1487, 1491, 1492, 1512, 1514, 1522, 1595, 1610, 2991, 3018, 3020, 3028, 3028, 3032, 3037, 3093, 3094, 3096, 3100, 3102, 3110, 3113, 3119, 3121, 3126, 3168, 3171, 3214
Zero-point energy: 182.5 kcal/mol
Entropy at 298.15 K (vibrations below 60 cm^-1 counted as 60): 541.5 J/(mol K)
Rotational constants (GHz): 0.843, 0.439, 0.378